Enthalpies of homolysis, computed (gas phase, 298.15 K, ±2 kJ/mol)

CN(C)CC(F)C(C)(C)C:

bond	radicals formed	enthalpy of homolysis (kJ/mol)
C-N	[CH3] (methyl radical) + C[N]CC(F)C(C)(C)C	327.1
C-N	C[N]C + [CH2]C(F)C(C)(C)C	328.8
C-C	[CH2]N(C)C + CC(C)(C)[CH]F	341.1
C-F	CN(C)C[CH]C(C)(C)C + [F] (fluorine atom)	475.4
C-C	CN(C)C[CH]F + C[C](C)C (tert-butyl radical)	367.7
C-C	C[C](C)C(F)CN(C)C + [CH3] (methyl radical)	363.5
C-H	[CH2]N(C)CC(F)C(C)(C)C + [H] (hydrogen atom)	388.0
C-H	CN(C)[CH]C(F)C(C)(C)C + [H] (hydrogen atom)	376.1
C-H	CN(C)C[C](F)C(C)(C)C + [H] (hydrogen atom)	406.0
C-H	[CH2]C(C)(C)C(F)CN(C)C + [H] (hydrogen atom)	425.4

COC(=O)C(F)C[N+](=O)[O-]:

bond	radicals formed	enthalpy of homolysis (kJ/mol)
C-O	[CH3] (methyl radical) + [O]C(=O)C(F)C[N+](=O)[O-]	381.6
C-O	C[O] (methoxy radical) + O=[C]C(F)C[N+](=O)[O-]	423.3
C-C	CO[C]=O + O=[N+]([O-])C[CH]F	374.6
C-F	COC(=O)[CH]C[N+](=O)[O-] + [F] (fluorine atom)	434.9
C-C	COC(=O)[CH]F + [CH2][N+](=O)[O-]	347.5
C-H	[CH2]OC(=O)C(F)C[N+](=O)[O-] + [H] (hydrogen atom)	420.4
C-H	COC(=O)[C](F)C[N+](=O)[O-] + [H] (hydrogen atom)	385.8
C-H	COC(=O)C(F)[CH][N+](=O)[O-] + [H] (hydrogen atom)	424.4
C-N	[CH2]C(F)C(=O)OC + O=[N+][O-]	250.7

COC(=O)C(F)Cc1ccc(C(F)(F)F)cc1:

bond	radicals formed	enthalpy of homolysis (kJ/mol)
C-O	[CH3] (methyl radical) + [O]C(=O)C(F)Cc1ccc(C(F)(F)F)cc1	376.8
C-O	C[O] (methoxy radical) + O=[C]C(F)Cc1ccc(C(F)(F)F)cc1	421.4
C-C	CO[C]=O + F[CH]Cc1ccc(C(F)(F)F)cc1	383.7
C-F	COC(=O)[CH]Cc1ccc(C(F)(F)F)cc1 + [F] (fluorine atom)	437.9
C-C	COC(=O)[CH]F + [CH2]c1ccc(C(F)(F)F)cc1	309.4
C-C	[CH2]C(F)C(=O)OC + FC(F)(F)c1cc[c]cc1	441.2
C-C	COC(=O)C(F)Cc1cc[c]cc1 + F[C](F)F	463.8
C-F	COC(=O)C(F)Cc1ccc([C](F)F)cc1 + [F] (fluorine atom)	499.4
C-H	[CH2]OC(=O)C(F)Cc1ccc(C(F)(F)F)cc1 + [H] (hydrogen atom)	419.1
C-H	COC(=O)[C](F)Cc1ccc(C(F)(F)F)cc1 + [H] (hydrogen atom)	384.5
C-H	COC(=O)C(F)[CH]c1ccc(C(F)(F)F)cc1 + [H] (hydrogen atom)	380.5
C-H	COC(=O)C(F)Cc1[c]cc(C(F)(F)F)cc1 + [H] (hydrogen atom)	476.1
C-H	COC(=O)C(F)Cc1c[c]c(C(F)(F)F)cc1 + [H] (hydrogen atom)	477.3

COC(=O)CC(F)C(F)F:

bond	radicals formed	enthalpy of homolysis (kJ/mol)
C-O	[CH3] (methyl radical) + [O]C(=O)CC(F)C(F)F	374.1
C-O	C[O] (methoxy radical) + O=[C]CC(F)C(F)F	425.3
C-C	CO[C]=O + [CH2]C(F)C(F)F	394.8
C-C	[CH2]C(=O)OC + F[CH]C(F)F	374.2
C-F	COC(=O)C[CH]C(F)F + [F] (fluorine atom)	468.8
C-C	COC(=O)C[CH]F + F[CH]F	395.8
C-F	COC(=O)CC(F)[CH]F + [F] (fluorine atom)	501.8
C-H	[CH2]OC(=O)CC(F)C(F)F + [H] (hydrogen atom)	418.0
C-H	COC(=O)[CH]C(F)C(F)F + [H] (hydrogen atom)	413.1
C-H	COC(=O)C[C](F)C(F)F + [H] (hydrogen atom)	419.8
C-H	COC(=O)CC(F)[C](F)F + [H] (hydrogen atom)	428.9

COC(=O)CC(F)NC(C)=O:

bond	radicals formed	enthalpy of homolysis (kJ/mol)
C-O	[CH3] (methyl radical) + CC(=O)NC(F)CC([O])=O	378.3
C-O	C[O] (methoxy radical) + CC(=O)NC(F)C[C]=O	428.4
C-C	CO[C]=O + [CH2]C(F)NC(C)=O	403.1
C-C	[CH2]C(=O)OC + CC(=O)N[CH]F	372.9
C-F	COC(=O)C[CH]NC(C)=O + [F] (fluorine atom)	464.9
C-N	COC(=O)C[CH]F + CC([NH])=O	432.1
C-N	COC(=O)CC([NH])F + C[C]=O (acetyl radical)	408.9
C-C	COC(=O)CC(F)N[C]=O + [CH3] (methyl radical)	374.9
C-H	[CH2]OC(=O)CC(F)NC(C)=O + [H] (hydrogen atom)	418.8
C-H	COC(=O)[CH]C(F)NC(C)=O + [H] (hydrogen atom)	410.3
C-H	COC(=O)C[C](F)NC(C)=O + [H] (hydrogen atom)	420.6
N-H	COC(=O)CC(F)[N]C(C)=O + [H] (hydrogen atom)	466.8
C-H	[CH2]C(=O)NC(F)CC(=O)OC + [H] (hydrogen atom)	411.9

COC(=O)CC(F)OC:

bond	radicals formed	enthalpy of homolysis (kJ/mol)
C-O	[CH3] (methyl radical) + COC(F)CC([O])=O	371.8
C-O	C[O] (methoxy radical) + COC(F)C[C]=O	423.5
C-C	CO[C]=O + [CH2]C(F)OC	397.6
C-C	[CH2]C(=O)OC + CO[CH]F	370.3
C-F	CO[CH]CC(=O)OC + [F] (fluorine atom)	494.0
C-O	COC(=O)C[CH]F + C[O] (methoxy radical)	402.2
C-O	COC(=O)CC([O])F + [CH3] (methyl radical)	354.0
C-H	[CH2]OC(=O)CC(F)OC + [H] (hydrogen atom)	417.2
C-H	COC(=O)[CH]C(F)OC + [H] (hydrogen atom)	410.9
C-H	CO[C](F)CC(=O)OC + [H] (hydrogen atom)	420.2
C-H	[CH2]OC(F)CC(=O)OC + [H] (hydrogen atom)	413.1

COC(=O)CC(F)S:

bond	radicals formed	enthalpy of homolysis (kJ/mol)
C-O	[CH3] (methyl radical) + [O]C(=O)CC(F)S	373.6
C-O	C[O] (methoxy radical) + O=[C]CC(F)S	423.6
C-C	CO[C]=O + [CH2]C(F)S	387.3
C-C	[CH2]C(=O)OC + F[CH]S	351.3
C-F	COC(=O)C[CH]S + [F] (fluorine atom)	450.3
C-S	COC(=O)C[CH]F + [SH] (sulfanyl radical)	315.8
C-H	[CH2]OC(=O)CC(F)S + [H] (hydrogen atom)	418.1
C-H	COC(=O)[CH]C(F)S + [H] (hydrogen atom)	398.4
C-H	COC(=O)C[C](F)S + [H] (hydrogen atom)	404.0
S-H	COC(=O)CC(F)[S] + [H] (hydrogen atom)	367.3

COC(F)CC(C)=O:

bond	radicals formed	enthalpy of homolysis (kJ/mol)
C-O	[CH3] (methyl radical) + CC(=O)CC([O])F	350.2
C-O	C[O] (methoxy radical) + CC(=O)C[CH]F	400.0
C-F	CO[CH]CC(C)=O + [F] (fluorine atom)	490.4
C-C	CO[CH]F + [CH2]C(C)=O	362.3
C-C	[CH2]C(F)OC + C[C]=O (acetyl radical)	355.5
C-C	COC(F)C[C]=O + [CH3] (methyl radical)	357.7
C-H	[CH2]OC(F)CC(C)=O + [H] (hydrogen atom)	412.9
C-H	CO[C](F)CC(C)=O + [H] (hydrogen atom)	415.8
C-H	COC(F)[CH]C(C)=O + [H] (hydrogen atom)	401.3
C-H	[CH2]C(=O)CC(F)OC + [H] (hydrogen atom)	402.6